Calculated bond dissociation enthalpies (gas phase, 298.15 K, ±2 kJ/mol):

CC(C)(C)c1ccnc(Br)n1

bond: radicals formed | bond dissociation enthalpy (kJ/mol)
C-C: methyl radical, [CH3] + C[C](C)c1ccnc(Br)n1 | 318.4
C-Br: CC(C)(C)c1ccn[c]n1 + bromine atom, [Br] | 325.5
C-C: tert-butyl radical, C[C](C)C + Brc1n[c]ccn1 | 410.4
C-H: [CH2]C(C)(C)c1ccnc(Br)n1 + hydrogen atom, [H] | 428.9
C-H: CC(C)(C)c1c[c]nc(Br)n1 + hydrogen atom, [H] | 449.2
C-H: CC(C)(C)c1[c]cnc(Br)n1 + hydrogen atom, [H] | 477.2

CC(C)(C)c1ccnc(C#N)n1

C-C: methyl radical, [CH3] + C[C](C)c1ccnc(C#N)n1 | 317.2
C-C: tert-butyl radical, C[C](C)C + N#Cc1n[c]ccn1 | 412.8
C-H: [CH2]C(C)(C)c1ccnc(C#N)n1 + hydrogen atom, [H] | 429.1
C-H: CC(C)(C)c1c[c]nc(C#N)n1 + hydrogen atom, [H] | 450.9
C-H: CC(C)(C)c1[c]cnc(C#N)n1 + hydrogen atom, [H] | 476.4
C-C: CC(C)(C)c1ccn[c]n1 + [C]#N | 523.3